Computed positions (Å) and forces (eV/Å, ±0.009), distorted molecules. Atoms in the order of the SMILES, hydrogens last

## N#CCN=C=O

Energy above the relaxed shape: 3.483 eV

Positions:
N1 -2.297 -0.224 0.171
C2 -1.320 -0.635 -0.238
C3 0.308 -0.928 -0.258
N4 0.950 0.138 -0.073
C5 0.861 1.222 0.308
O6 0.638 2.500 0.840
H7 0.452 -1.653 0.385
H8 0.489 -1.022 -1.331

Forces:
N1 -2.735 0.875 0.580
C2 5.128 -1.263 0.079
C3 -7.584 -1.959 -6.634
N4 4.580 5.055 1.972
C5 -2.050 12.292 5.261
O6 1.923 -8.779 -3.922
H7 0.987 -3.966 2.654
H8 -0.249 -2.255 0.010

Bond to hydrogen, length, relaxed length, force on H away from its neighbour:
C3–H7 0.980 1.088 4.822
C3–H8 1.092 1.088 0.143

## CC(=O)OCNC(=O)[C@H](N)[S@@](C)=O

Energy above the relaxed shape: 11.639 eV

Positions:
C1 -0.209 3.484 1.517
C2 0.709 2.529 0.712
O3 0.822 2.666 -0.608
O4 1.181 1.627 1.316
C5 1.924 0.690 0.398
N6 1.507 -0.007 -0.349
C7 0.904 -1.277 -0.185
O8 1.214 -1.969 0.969
C9 0.066 -1.817 -1.178
N10 -0.296 -1.015 -2.189
S11 -1.258 -3.023 -0.306
C12 -1.815 -1.968 0.462
O13 -2.087 -3.213 -1.565
H14 -0.940 2.866 2.061
H15 -0.722 4.234 0.808
H16 0.424 3.962 2.250
H17 2.822 1.366 0.079
H18 2.488 -0.048 1.279
H19 1.186 0.344 -1.237
H20 0.737 -2.768 -1.721
H21 -1.155 -0.439 -1.613
H22 -0.854 -1.568 -3.068
H23 -2.255 -0.853 -0.099
H24 -2.900 -2.234 0.858
H25 -1.471 -1.512 1.260

Forces:
C1 -0.080 0.028 -1.546
C2 -4.671 7.470 -8.652
O3 -0.387 -0.387 4.851
O4 2.242 -5.971 3.794
C5 17.121 12.995 20.429
N6 -13.106 -15.943 -18.852
C7 4.301 -1.873 8.658
O8 -2.010 3.474 -6.048
C9 3.311 -7.325 -1.699
N10 -6.504 2.272 -1.911
S11 7.552 -11.531 -12.062
C12 -14.286 14.415 6.348
O13 0.097 -0.256 1.353
H14 0.190 0.322 -0.278
H15 0.963 -1.276 1.284
H16 -0.036 0.432 0.221
H17 -1.805 -0.909 0.288
H18 -1.522 2.142 -1.732
H19 0.003 0.450 -0.718
H20 -1.518 2.387 1.715
H21 2.249 -1.050 -2.694
H22 1.888 1.679 3.480
H23 1.288 -2.827 0.507
H24 1.818 0.001 -0.763
H25 2.898 1.280 4.027

Bond to hydrogen, length, relaxed length, force on H away from its neighbour:
C1–H14 1.101 1.088 -0.444
C1–H15 1.153 1.084 -2.049
C1–H16 1.080 1.088 0.320
C5–H17 1.168 1.085 -1.992
C5–H18 1.280 1.084 -3.097
N6–H19 1.007 1.007 0.789
C9–H20 1.284 1.091 -3.286
N10–H21 1.184 1.013 -3.454
N10–H22 1.179 1.013 -4.276
C12–H23 1.323 1.091 -3.025
C12–H24 1.185 1.086 -1.919
C12–H25 0.981 1.087 4.885